**Computed reaction thermochemistry (isolated molecules, 298.15 K, ±2 kJ/mol)**

reaction	type	reaction enthalpy (kJ/mol)
C#CCN(C)N=O + ClCl → C#CC(Cl)N(C)N=O + Cl	chlorination of a saturated carbon	-113.6
C=C(C)CN(C)N=O + Br → CC(CBr)CN(C)N=O	addition of hydrogen bromide to the C=C bond	-62.5
C=CCN(C)N=O + Br → CN(CCCBr)N=O	addition of hydrogen bromide to the C=C bond	-72.2
CC#CCN(C)N=O + C → C#CCN(C)N=O + CC	exchange of groups with methane	31.8
CC(=O)CCN(C)N=O + ClCl → CC(=O)C(Cl)CN(C)N=O + Cl	chlorination of a saturated carbon	-105.4
CC(=O)CN(C)N=O + CO → COC(C)(O)CN(C)N=O	addition of methanol to the carbonyl group	-44.9
CC(=O)NCN(C)N=O + ClCl → CC(=O)NCN(CCl)N=O + Cl	chlorination of a saturated carbon	-110.0
CCCN(C)N=O + ClCl → CCCN(CCl)N=O + Cl	chlorination of a saturated carbon	-115.3
CCN(C)N=O + C → CC + CN(C)N=O	exchange of groups with methane	18.7
CN(CB(O)O)N=O + ClCl → O=NN(CCl)CB(O)O + Cl	chlorination of a saturated carbon	-116.8
CN(CBr)N=O + ClCl → CN(N=O)C(Cl)Br + Cl	chlorination of a saturated carbon	-103.5